Bonds broken and formed (calculated, gas phase, 298.15 K, bond dissociation enthalpies in kcal/mol, from a machine-learned potential, ±0.6 kcal/mol)

CC(N)C(=O)NCC1CC1 + chlorine, ClCl -> hydrogen chloride, Cl + NC(CCl)C(=O)NCC1CC1: ΔH -28.8 kcal/mol
  broken: H-C in CC(N)C(=O)NCC1CC1 102.4, Cl-Cl in chlorine, ClCl 57.8
  formed: H-Cl in hydrogen chloride, Cl 103.0, C-Cl in NC(CCl)C(=O)NCC1CC1 86.0

N#CCNC(=O)OCC(F)(F)F + methane, C -> CC(F)(F)F + COC(=O)NCC#N: ΔH -1.6 kcal/mol
  broken: C-C in N#CCNC(=O)OCC(F)(F)F 96.4, C-H in methane, C 104.7
  formed: C-C in CC(F)(F)F 102.9, C-H in COC(=O)NCC#N 99.8